# Electron affinities of radicals, computed (isolated molecules, 298.15 K, ±0.5 kcal/mol)

radical: anion, electron affinity (kcal/mol)
COC1CC(=O)N([NH])C1: COC1CC(=O)N([NH-])C1, 24.8
CN1CC(C[NH])CC1=O: CN1CC(C[NH-])CC1=O, 27.8
CN1CC([NH])CC1=O: CN1CC([NH-])CC1=O, 30.8
CN1CC[CH]C1=O: CN1CC[CH-]C1=O, 32.5
CN1CC(CN)[CH]C1=O: CN1CC(CN)[CH-]C1=O, 37.7
CN1CC(N)[CH]C1=O: CN1CC(N)[CH-]C1=O, 39.0
CN1CC(S)[CH]C1=O: CN1CC(S)[CH-]C1=O, 42.6
CN1CC(O)[CH]C1=O: CN1CC(O)[CH-]C1=O, 46.0
COC1[CH]C(=O)N(N)C1: COC1[CH-]C(=O)N(N)C1, 46.2
CN1CC([O])CC1=O: CN1CC([O-])CC1=O, 56.5
COC1[CH]C(=O)N(F)C1: COC1[CH-]C(=O)N(F)C1, 58.4
CN1CC([S])CC1=O: CN1CC([S-])CC1=O, 59.0